Computed conformers (isolated molecules, atoms numbered as in the SMILES, hydrogens last, ±0.1 kcal/mol)

**COC(=O)CS(=O)(=O)NCC1CC1**

conformer,shape,relative energy (kcal/mol)
1,C1-O2-C3-O4 -2°; O2-C3-C5-S6 -117°; C3-C5-S6-O7 53°; C5-S6-N9-C10 -63°; S6-N9-C10-C11 -176°,0.00
2,C1-O2-C3-O4 2°; O2-C3-C5-S6 126°; C3-C5-S6-O7 -50°; C5-S6-N9-C10 82°; S6-N9-C10-C11 -74°,0.29
3,C1-O2-C3-O4 2°; O2-C3-C5-S6 117°; C3-C5-S6-O7 178°; C5-S6-N9-C10 66°; S6-N9-C10-C11 168°,1.06
4,C1-O2-C3-O4 -2°; O2-C3-C5-S6 -111°; C3-C5-S6-O7 47°; C5-S6-N9-C10 102°; S6-N9-C10-C11 -163°,2.30

**COC(=O)CS(=O)(=O)NCCO**

conformer,shape,relative energy (kcal/mol)
1,C1-O2-C3-O4 -2°; O2-C3-C5-S6 -106°; C3-C5-S6-O7 60°; C5-S6-N9-C10 -59°; S6-N9-C10-C11 164°; hydrogen bond O12-H···O4 2.14 Å,0.00
2,C1-O2-C3-O4 2°; O2-C3-C5-S6 123°; C3-C5-S6-O7 -49°; C5-S6-N9-C10 73°; S6-N9-C10-C11 95°,0.76
3,C1-O2-C3-O4 -1°; O2-C3-C5-S6 -129°; C3-C5-S6-O7 52°; C5-S6-N9-C10 -81°; S6-N9-C10-C11 103°,1.14
4,C1-O2-C3-O4 -2°; O2-C3-C5-S6 -123°; C3-C5-S6-O7 50°; C5-S6-N9-C10 -68°; S6-N9-C10-C11 -137°,1.19

**COC(=O)CS(=O)(=O)NCCc1ccccc1**

conformer,shape,relative energy (kcal/mol)
1,C1-O2-C3-O4 -3°; O2-C3-C5-S6 -106°; C3-C5-S6-O7 177°; C5-S6-N9-C10 -70°; S6-N9-C10-C11 119°,0.00
2,C1-O2-C3-O4 -1°; O2-C3-C5-S6 162°; C3-C5-S6-O7 -60°; C5-S6-N9-C10 88°; S6-N9-C10-C11 -72°; hydrogen bond N9-H···O4 2.19 Å,0.09
3,C1-O2-C3-O4 0°; O2-C3-C5-S6 -149°; C3-C5-S6-O7 -176°; C5-S6-N9-C10 -155°; S6-N9-C10-C11 -76°; hydrogen bond N9-H···O4 2.23 Å,0.46
4,C1-O2-C3-O4 1°; O2-C3-C5-S6 122°; C3-C5-S6-O7 178°; C5-S6-N9-C10 75°; S6-N9-C10-C11 -99°,1.37
5,C1-O2-C3-O4 2°; O2-C3-C5-S6 59°; C3-C5-S6-O7 41°; C5-S6-N9-C10 -62°; S6-N9-C10-C11 -158°,2.09

**COC(=O)CS(=O)(=O)NCCl**

conformer,shape,relative energy (kcal/mol)
1,C1-O2-C3-O4 1°; O2-C3-C5-S6 -146°; C3-C5-S6-O7 -174°; C5-S6-N9-C10 -82°; S6-N9-C10-Cl11 79°; hydrogen bond N9-H···O4 2.20 Å,0.00
2,C1-O2-C3-O4 1°; O2-C3-C5-S6 -153°; C3-C5-S6-O7 56°; C5-S6-N9-C10 -82°; S6-N9-C10-Cl11 78°; hydrogen bond N9-H···O4 2.19 Å,0.02
3,C1-O2-C3-O4 3°; O2-C3-C5-S6 62°; C3-C5-S6-O7 48°; C5-S6-N9-C10 78°; S6-N9-C10-Cl11 -82°,4.39
4,C1-O2-C3-O4 1°; O2-C3-C5-S6 121°; C3-C5-S6-O7 176°; C5-S6-N9-C10 72°; S6-N9-C10-Cl11 140°,4.43

**COC(=O)CS(=O)(=O)NCF**

conformer,shape,relative energy (kcal/mol)
1,C1-O2-C3-O4 0°; O2-C3-C5-S6 143°; C3-C5-S6-O7 175°; C5-S6-N9-C10 78°; S6-N9-C10-F11 -71°; hydrogen bond N9-H···O4 2.22 Å,0.00
2,C1-O2-C3-O4 2°; O2-C3-C5-S6 51°; C3-C5-S6-O7 40°; C5-S6-N9-C10 -76°; S6-N9-C10-F11 74°,1.70
3,C1-O2-C3-O4 1°; O2-C3-C5-S6 -164°; C3-C5-S6-O7 41°; C5-S6-N9-C10 66°; S6-N9-C10-F11 -91°,4.74
4,C1-O2-C3-O4 2°; O2-C3-C5-S6 112°; C3-C5-S6-O7 -155°; C5-S6-N9-C10 -57°; S6-N9-C10-F11 88°,4.79
5,C1-O2-C3-O4 0°; O2-C3-C5-S6 159°; C3-C5-S6-O7 74°; C5-S6-N9-C10 -74°; S6-N9-C10-F11 79°,5.30

**COC(=O)CS(=O)(=O)NCNC(C)=O**

conformer,shape,relative energy (kcal/mol)
1,C1-O2-C3-O4 5°; O2-C3-C5-S6 95°; C3-C5-S6-O7 -154°; C5-S6-N9-C10 -70°; S6-N9-C10-N11 86°; hydrogen bond N11-H···O4 2.01 Å,0.00
2,C1-O2-C3-O4 0°; O2-C3-C5-S6 132°; C3-C5-S6-O7 -45°; C5-S6-N9-C10 -107°; S6-N9-C10-N11 -72°,1.03
3,C1-O2-C3-O4 -1°; O2-C3-C5-S6 163°; C3-C5-S6-O7 177°; C5-S6-N9-C10 -110°; S6-N9-C10-N11 -71°,1.08
4,C1-O2-C3-O4 1°; O2-C3-C5-S6 123°; C3-C5-S6-O7 174°; C5-S6-N9-C10 73°; S6-N9-C10-N11 -112°,1.52